# Calculated enthalpies of isomers (isolated molecules, 298.15 K, machine-learned potential, ±0.011 eV)

## C14H17ClO2

| isomer | relative enthalpy (eV) |
| --- | --- |
| C[C@@H]1CCC[C@@H](C(=O)Oc2cccc(Cl)c2)C1 | 0.024 |
| C[C@@H]1CCC[C@H](C(=O)Oc2cccc(Cl)c2)C1 | 0.000 |

## C11H21NO

| isomer | relative enthalpy (eV) |
| --- | --- |
| C1CC[C@@H]2OCCCC[C@@H]2CNC1 | 0.011 |
| C1CC[C@@H]2OCCCC[C@H]2CNC1 | 0.000 |